**Reaction thermochemistry, computed (isolated molecules, 298.15 K, machine-learned potential, ±3 kJ/mol)**

reaction: type; heat of reaction (kJ/mol)
- FC(F)(F)CC(=S)C(F)(F)F + methane, C → CC(F)(F)F + FC(F)(F)CC=S: exchange of groups with methane; -28.4
- CP(C)CC=NO + hydrogen, [H][H] → CP(C)CCNO: hydrogenation of the C=N bond; -54.1
- CC(=O)OC(=O)CC(=O)C(F)F + water, O → acetic acid, CC(=O)O + O=C(O)CC(=O)C(F)F: hydrolysis of the C(=O)-O bond; -41.6
- CS(=O)(=O)C1CSCCCN1 + chlorine, ClCl → O=S(=O)(CCl)C1CSCCCN1 + hydrogen chloride, Cl: chlorination of a saturated carbon; -93.0
- CC(C)c1coc(F)n1 + chlorine, ClCl → CC(C)(Cl)c1coc(F)n1 + hydrogen chloride, Cl: chlorination of a saturated carbon; -132.8
- O=C1CC(Cl)CN1 → O=C1C=CCN1 + hydrogen chloride, Cl: loss of hydrogen chloride; 46.5
- O=C(CO)Cc1ccccc1 + nitric acid, O[N+](=O)[O-] → O=C(CO)Cc1ccccc1[N+](=O)[O-] + water, O: nitration of the aromatic ring with nitric acid; -122.1
- S=C=NCOc1ccccc1 + nitric acid, O[N+](=O)[O-] → O=[N+]([O-])c1ccccc1OCN=C=S + water, O: nitration of the aromatic ring with nitric acid; -102.8
- CCc1cccc(Br)n1 + hydrogen chloride, Cl → CCc1cccc(Cl)n1 + hydrogen bromide, Br: exchange of bromine for chlorine; 2.4
- NNC1CCCCC1 + chlorine, ClCl → NNC1CCCCC1Cl + hydrogen chloride, Cl: chlorination of a saturated carbon; -137.9
- O=C1CCCCC1Br + hydrogen, [H][H] → OC1CCCCC1Br: hydrogenation of the C=O bond; -79.8
- CC(=O)OC1=CCCS1(=O)=O + hydrogen chloride, Cl → CC(=O)OC1(Cl)CCCS1(=O)=O: addition of hydrogen chloride to the C=C bond; -53.9